Calculated positions (Å), a relaxed molecule. Atoms in the order of the SMILES, hydrogens last

{"atoms": ["C", "Si", "C", "C", "C", "C", "C", "O", "N", "O", "O", "H", "H", "H", "H", "H", "H", "H", "H", "H", "H", "H", "H", "H"],
 "positions": [[1.004, -0.669, 2.792], [0.728, -0.358, 0.974], [1.822, 1.034, 0.39], [1.077, -1.923, 0.014], [-1.086, 0.12, 0.797], [-1.785, 0.362, -0.318], [-1.22, 0.284, -1.701], [-1.88, -0.595, -2.535], [-1.318, 1.691, -2.292], [-2.371, 1.971, -2.843], [-0.372, 2.439, -2.128], [0.36, -1.47, 3.157], [0.793, 0.226, 3.379], [2.038, -0.957, 2.987], [1.659, 1.929, 0.993], [1.631, 1.306, -0.648], [2.874, 0.757, 0.482], [2.106, -2.242, 0.188], [0.417, -2.729, 0.333], [0.95, -1.799, -1.062], [-1.653, 0.202, 1.722], [-2.841, 0.618, -0.284], [-0.161, 0.05, -1.716], [-2.767, -0.246, -2.685]]}

Bonds of each atom but hydrogen, with their lengths:
C1: Si2 1.865, H12 1.091, H13 1.091, H14 1.091
Si2: C1 1.865, C3 1.864, C4 1.869, C5 1.884
C3: Si2 1.864, H15 1.091, H16 1.090, H17 1.092
C4: Si2 1.869, H18 1.091, H19 1.089, H20 1.091
C5: Si2 1.884, C6 1.338, H21 1.088
C6: C5 1.338, C7 1.496, H22 1.087
C7: C6 1.496, O8 1.380, N9 1.529, H23 1.085
O8: C7 1.380, H24 0.965
N9: C7 1.529, O10 1.221, O11 1.217
O10: N9 1.221
O11: N9 1.217

Double bonds: C5=C6, N9=O10

C7 [C@@H]: H23, O8, N9 clockwise seen from C6
C5=C6 Z: Si2 and C7 on the same side

SMILES: C[Si](C)(C)/C=C\[C@@H](O)[N+](=O)[O-]